**Geometry of O=C[C@H]1C[C@H](Br)CCC1=O, C7H9BrO2, computed (gas phase, Å, at the energy minimum)**

19
O=C[C@H]1C[C@H](Br)CCC1=O
O -1.07 -2.17 -2.22
C -0.96 -2.16 -1.02
C -0.17 -1.11 -0.28
C 0.40 -0.04 -1.21
C 1.12 1.06 -0.46
Br 2.78 0.35 0.33
C 0.26 1.68 0.63
C -0.31 0.63 1.59
C -1.00 -0.48 0.83
O -2.14 -0.83 1.06
H -1.43 -2.93 -0.39
H 0.67 -1.62 0.22
H 1.04 -0.49 -1.95
H -0.43 0.43 -1.75
H 1.48 1.82 -1.14
H 0.83 2.42 1.19
H -0.56 2.20 0.13
H 0.51 0.18 2.16
H -1.02 1.07 2.28

Rotational constants (GHz): 1.520, 0.620, 0.506